**Isomers, computed (gas phase, 298.15 K, ±1 kJ/mol)**

C14H26BrNO

isomer: relative enthalpy (kJ/mol)
- CN(C)[C@]1(CO)CCCC[C@@H]2CCC[C@H](Br)[C@@H]21: 28.3
- CN(C)[C@]1(CO)CCCC[C@H]2CCC[C@H](Br)[C@@H]21: 21.6
- CN(C)[C@]1(CO)CCCC[C@H]2CCC[C@@H](Br)[C@H]21: 11.2
- CN(C)[C@]1(CO)CCCC[C@@H]2CCC[C@H](Br)[C@H]21: 0.0

C8H12N2O

- C#C[C@H]1[C@@H]2CO[C@H]2CN[C@H]1N: 42.3
- C#C[C@H]1[C@H]2CO[C@@H]2CN[C@H]1N: 36.3
- C#C[C@H]1[C@@H]2CO[C@H]2CN[C@@H]1N: 35.9
- C#C[C@H]1[C@H]2CO[C@H]2CN[C@H]1N: 0.0